**Geometry and vibrations, calculated (gas phase, Å, at the energy minimum)**

Cc1ccc(BCP(C)C)cc1, C10H16BP:

28
Cc1ccc(BCP(C)C)cc1 C10H16BP
C -1.252 -1.271 -1.597
C 0.177 3.636 2.652
C -0.511 -2.336 -2.116
H 1.201 -3.590 -1.806
H 1.157 3.531 -0.229
C 0.073 0.859 2.245
P 1.173 2.308 1.863
H -0.073 -3.444 -3.904
B 0.711 -0.423 1.628
C -0.879 -0.660 -0.410
H 1.662 -0.899 2.176
H -1.422 -2.314 -4.063
H 0.590 4.607 2.376
C 0.691 2.608 0.115
H -1.470 0.166 -0.035
H 0.086 0.793 3.336
C 0.979 -2.160 -0.221
H -2.123 -0.921 -2.136
H -0.943 1.090 1.915
H 0.235 3.540 3.736
H 1.854 -2.510 0.312
C -0.929 -3.013 -3.389
H -0.869 3.593 2.345
C 0.248 -1.087 0.312
H 1.045 1.793 -0.516
C 0.612 -2.771 -1.412
H -0.392 2.695 0.003
H -1.631 -3.821 -3.179

Frequencies (harmonic, cm-1): 22, 28, 34, 55, 105, 155, 191, 207, 219, 234, 260, 286, 307, 340, 400, 417, 486, 491, 636, 648, 691, 708, 721, 725, 794, 808, 825, 840, 857, 862, 902, 912, 965, 980, 997, 1001, 1008, 1039, 1059, 1062, 1095, 1133, 1153, 1205, 1243, 1301, 1314, 1323, 1329, 1339, 1416, 1427, 1445, 1464, 1467, 1476, 1479, 1496, 1496, 1546, 1600, 1653, 2587, 3018, 3021, 3022, 3039, 3081, 3107, 3107, 3110, 3125, 3126, 3130, 3166, 3167, 3183, 3185
Zero-point energy: 6.376 eV
Entropy at 298.15 K (vibrations below 60 cm^-1 counted as 60): 495.8 J/(mol K)
Rotational constants (GHz): 2.132, 0.340, 0.319

Cc1ccc(BCS)cc1, C8H11BS:

21
Cc1ccc(BCS)cc1 C8H11BS
H -1.670 2.729 2.343
C 0.841 0.830 -0.900
H -0.738 3.812 1.307
H -2.019 0.327 1.626
H 0.946 -3.902 -1.807
H 1.647 0.980 -1.608
C -1.405 2.953 1.311
C -0.766 1.768 0.647
C -1.215 0.473 0.916
C 0.403 -0.475 -0.640
C -0.644 -0.622 0.283
B 1.054 -1.678 -1.383
H -0.203 -3.428 -0.526
S 2.136 -3.141 0.105
C 0.270 1.930 -0.271
H -2.320 3.240 0.791
H 1.520 -2.480 1.091
C 0.702 -3.157 -1.057
H 1.853 -1.473 -2.244
H 0.633 2.926 -0.491
H -1.024 -1.611 0.510

Frequencies (harmonic, cm-1): 21, 45, 66, 92, 160, 198, 296, 331, 380, 389, 411, 478, 504, 647, 660, 682, 724, 799, 808, 831, 848, 862, 913, 974, 993, 1005, 1024, 1039, 1063, 1072, 1124, 1135, 1153, 1206, 1243, 1291, 1316, 1339, 1417, 1427, 1468, 1496, 1498, 1548, 1603, 1655, 2615, 2708, 3039, 3106, 3108, 3128, 3153, 3166, 3174, 3178, 3184
Zero-point energy: 4.575 eV
Entropy at 298.15 K (vibrations below 60 cm^-1 counted as 60): 431.8 J/(mol K)
Rotational constants (GHz): 3.111, 0.532, 0.504